Geometry (computed, gas phase, Å, at the energy minimum)

O=S(=O)(C1CCCCC1)[C@@]12CCN[C@@H]1[C@H]1CCCCC[C@@H]1CC2, C19H33NO2S:

56
C19H33NO2S
H -1.76 -2.03 1.26
C 0.49 0.54 1.88
H 0.38 2.51 0.97
C 2.33 -1.73 -0.02
H 5.48 -2.76 0.44
H 4.47 -0.18 -0.83
S 0.80 -2.06 0.87
C -0.41 0.13 -0.33
H -4.97 0.47 0.53
H -0.42 -0.62 -1.13
H -2.52 0.88 -2.42
H -5.25 2.74 0.21
H -0.23 0.97 2.58
C -2.43 2.96 -1.83
H 2.12 -3.60 -1.09
C -4.25 2.41 -0.07
C -2.91 0.18 0.08
C -1.88 1.54 -1.83
C 4.17 -2.90 -1.26
H -2.93 -0.78 -0.46
C 2.87 -3.09 -0.48
C -1.69 0.97 -0.42
H -1.79 3.57 -1.17
C 0.98 1.60 0.88
H -4.62 0.62 -1.16
H 6.12 -2.01 -1.01
C 3.36 -0.99 0.83
C -1.49 -1.07 1.71
H -2.33 3.39 -2.83
H -2.53 0.80 2.11
H 2.04 -1.13 -0.88
N 0.81 0.94 -0.42
H -4.53 2.69 -2.16
H 3.54 -1.57 1.73
H 0.77 1.61 -1.18
C -2.68 -0.13 1.55
H 3.05 -3.72 0.40
H -0.92 1.55 -2.36
H 2.02 1.87 1.03
C -3.88 3.10 -1.38
H 4.55 -3.87 -1.57
H 5.39 -0.30 0.66
H 2.98 -0.02 1.12
C -4.25 0.88 -0.17
H -3.59 2.75 0.74
H -1.27 -1.26 2.76
H -3.56 -0.62 1.98
H 1.29 0.11 2.48
O 0.03 -2.94 0.03
H -1.56 1.81 0.26
C 4.66 -0.82 0.04
H -4.12 4.16 -1.31
C -0.21 -0.54 1.04
O 1.14 -2.48 2.20
C 5.21 -2.16 -0.43
H 3.96 -2.33 -2.17

Rotational constants (GHz): 0.525, 0.144, 0.131

O=S(=O)(C1CCCCC1)[C@@H]1C[C@@H](NO)[C@@H]2C[C@@H]21, C12H21NO3S:

38
C12H21NO3S
O -0.76 4.03 -3.09
H -1.11 -0.98 3.12
H 0.30 -1.56 0.48
H 0.18 1.67 -0.39
H 1.27 -0.33 -1.47
H -0.04 -1.72 -3.09
H 2.97 -0.30 2.86
H 0.70 2.85 -2.57
C -0.85 1.69 -3.14
C -0.48 0.93 -0.86
C -0.68 -1.68 2.40
O -2.29 -0.78 -0.04
N 0.02 2.85 -3.33
H 0.84 0.46 -3.93
H -1.58 -0.92 -2.53
C 0.30 0.01 -1.77
C 0.04 0.47 -3.20
H 2.60 -1.60 1.75
H -1.50 -2.28 2.00
H -2.43 1.02 -1.80
H -1.79 2.61 -1.40
C 1.13 -0.03 1.78
H -0.65 4.52 -3.90
C 0.36 -2.56 3.08
H 2.27 -2.37 4.07
S -1.30 0.12 0.50
H -0.11 -3.11 3.90
H 1.17 -1.04 4.38
H 1.60 0.51 0.96
C -0.03 -0.88 1.27
H -1.59 1.71 -3.94
C 2.16 -0.92 2.48
O -1.71 1.13 1.43
C -0.52 -0.83 -2.71
C 1.53 -1.73 3.60
H 0.74 0.71 2.48
C -1.52 1.62 -1.76
H 0.74 -3.30 2.37

Rotational constants (GHz): 0.887, 0.233, 0.228

O=S(=O)(C1CCCCC1)[C@@H]1CC[C@@H]2CCC[C@H]21, C14H24O2S:

41
C14H24O2S
H -1.32 -2.01 -0.46
C -2.73 -0.59 1.43
C -1.40 0.82 0.05
C 1.08 0.10 -1.91
H 0.17 -1.98 0.47
H -2.20 2.64 1.02
H -2.21 -1.47 3.32
H -2.64 1.08 2.78
H -3.55 -2.30 2.53
C 3.55 0.03 -2.39
C -2.61 -1.79 2.35
H 0.17 -0.50 -1.87
H -4.20 0.97 1.96
H 4.00 -0.15 -0.30
C -2.56 1.67 0.68
H 1.43 -0.05 0.22
O 0.38 2.23 1.33
H 4.75 1.24 -1.07
C 2.68 1.53 -0.57
H 4.38 -0.61 -2.70
H 2.36 -1.61 -1.67
H 2.87 1.94 0.42
H -3.31 1.85 -0.08
C -1.29 -0.40 0.96
H -0.70 -0.11 1.84
C -0.90 -1.80 0.53
H -0.84 -3.09 2.31
H -2.07 -3.55 1.15
C 1.38 0.72 -0.55
H -3.32 -0.88 0.55
H 0.91 0.90 -2.63
H 2.56 2.37 -1.26
C 3.84 0.65 -1.03
H 3.46 0.82 -3.14
C -1.58 -2.69 1.61
S 0.07 1.82 -0.01
H 2.03 -1.19 -3.34
H -1.63 0.54 -0.98
C 2.25 -0.77 -2.36
C -3.13 0.82 1.84
O -0.13 2.83 -1.02

Rotational constants (GHz): 0.717, 0.298, 0.240

O=S(=O)(C1CCCCC1)[C@@H]1CC[C@H]2CCC[C@@H]21, C14H24O2S:

41
C14H24O2S
C 0.35 -0.95 1.24
O 0.88 1.37 2.28
C 1.76 -2.51 0.04
H -3.20 4.16 -0.92
H -3.82 2.21 0.51
H -0.80 -1.29 -1.77
H -0.53 0.95 -0.89
H 0.13 3.46 0.71
H 2.48 -1.72 -0.20
H -0.34 -2.66 0.22
H 1.27 -3.74 1.73
H -0.63 -0.89 1.70
C -0.47 1.51 0.04
H 0.92 2.94 -0.78
H 2.92 -3.12 1.80
C 1.91 -2.88 1.50
S 0.85 0.74 0.99
H 0.03 -3.37 -2.56
H 2.65 -3.78 -1.51
C -1.10 3.68 -1.05
H 0.83 -0.61 -1.69
C 0.38 -1.86 0.00
H 1.16 -4.40 -0.79
H 1.43 -2.43 -3.03
H 2.21 -0.93 2.40
C 0.23 -1.48 -1.47
C 0.83 -2.73 -2.18
H -1.69 1.94 1.75
H -2.13 0.45 0.94
C 1.39 -1.62 2.21
C -2.87 2.22 -0.03
C -0.03 2.95 -0.24
H -2.36 4.20 0.62
C -2.44 3.65 -0.33
O 2.03 0.76 0.17
C 1.68 -3.49 -1.12
H 0.93 -1.82 3.18
H -0.78 4.71 -1.22
H -3.04 1.70 -0.98
C -1.81 1.48 0.77
H -1.21 3.21 -2.03

Rotational constants (GHz): 0.796, 0.280, 0.247

O=S(=O)(C1CCCCC1)[C@@H]1CC[C@H]2CCC[C@H]21, C14H24O2S:

41
C14H24O2S
H -0.44 5.01 -0.63
H -2.46 -2.58 -0.61
H -1.69 -4.17 1.42
C 0.00 4.01 -0.65
H -1.85 3.04 -1.18
S -1.76 0.37 -0.16
H 0.69 0.32 -1.82
H 1.78 2.20 -3.01
H -1.55 3.11 0.56
H 1.25 -4.32 1.89
H -0.00 3.90 -2.80
C 1.31 2.38 -2.04
C 0.71 3.78 -1.98
C 1.50 -1.08 1.01
C -1.07 2.96 -0.41
C 1.99 -2.51 0.87
H 1.70 -2.99 2.94
H -0.36 -1.38 -0.83
O -2.55 0.25 -1.35
H 2.09 2.28 -1.29
H 3.07 -2.61 0.94
C -1.10 -3.39 0.93
C 1.24 -3.24 1.99
H 1.50 4.52 -2.13
H 1.69 -0.47 0.13
C -0.00 -1.22 1.32
C -0.46 1.56 -0.46
H 2.00 -0.60 1.85
H -2.70 -1.95 1.03
H 1.69 -2.92 -0.10
H -0.65 -2.61 2.89
H 0.24 1.44 0.37
C -1.95 -2.29 0.31
C -0.92 -1.19 0.08
H -0.51 1.35 -2.59
C -0.17 -2.66 1.91
H -0.50 -3.87 0.15
O -2.40 0.72 1.08
H 0.74 3.98 0.16
C 0.24 1.31 -1.80
H -0.34 -0.46 2.03

Rotational constants (GHz): 0.758, 0.288, 0.240

O=S(=O)(C1CCCCC1)[C@@H]1CCCC[C@@H]2CCCN[C@H]21, C16H29NO2S:

49
C16H29NO2S
H -0.08 -0.38 2.06
H 2.15 -1.10 3.20
H 0.03 -1.65 -1.13
H -3.34 -4.25 -1.73
H 3.15 -2.19 2.25
C -1.90 -0.69 -1.00
C -2.92 -3.26 -1.94
H 3.94 0.20 2.08
C -3.85 -2.17 -1.43
C 0.89 0.46 0.50
C -3.28 -0.78 -1.65
H -3.18 -0.58 -2.72
H 1.76 1.33 2.27
H 0.53 4.68 1.07
H -2.84 -3.18 -3.03
H -1.98 -0.81 0.08
C 1.21 -1.79 1.40
H 1.28 0.11 -0.47
C 3.09 -0.17 1.50
O -0.37 0.97 -2.37
H 3.90 2.07 0.77
C -0.96 -1.74 -1.57
H -4.02 -2.32 -0.35
H 3.49 -0.47 0.52
H -0.86 -3.89 -1.74
C 2.11 0.99 1.28
H 2.77 3.78 1.97
O -2.37 1.88 -1.22
C 2.34 3.53 1.00
C -0.24 1.46 0.21
C 0.12 2.92 -0.09
H 0.68 -2.59 1.91
H -0.85 -1.56 -2.64
H -4.83 -2.25 -1.91
S -1.25 0.98 -1.23
H 2.72 4.27 0.29
H 0.72 2.98 -0.99
C 2.44 -1.36 2.18
H -0.94 1.45 1.05
H 0.46 3.22 2.02
H 1.51 -2.18 0.42
N 0.28 -0.69 1.17
C 0.82 3.63 1.07
H 2.71 2.02 -0.50
C -1.53 -3.13 -1.33
C 2.83 2.14 0.58
H -1.59 -3.31 -0.25
H -0.82 3.43 -0.31
H -3.94 -0.01 -1.24

Rotational constants (GHz): 0.498, 0.235, 0.176